# Geometry, computed (gas phase, Å, at the energy minimum)

18
C5H9NO3
C -1.812 0.288 -0.771
H 0.898 -1.691 2.191
H 1.353 1.538 0.784
O -1.796 1.267 -1.710
H -0.106 -2.033 -0.009
H 2.647 0.956 -0.290
H 1.039 -0.283 -1.641
O -2.843 -0.216 -0.381
C 0.672 -0.822 1.578
H -1.356 -1.349 1.049
H 0.453 1.383 -1.482
C 1.683 0.708 0.148
N -0.571 -0.017 -0.329
O 1.880 -0.449 0.938
H -2.724 1.411 -1.923
C 0.655 0.465 -0.941
C -0.404 -1.150 0.565
H 0.331 -0.005 2.225
SMILES: O=C(O)N1CCOCC1

20
C6H9NO4
H -2.744 1.620 1.572
O 2.544 -1.317 -1.518
H 1.327 -2.135 0.310
C -2.108 1.780 0.685
H -1.806 0.122 -0.612
H 2.500 0.493 -2.856
H -1.123 -2.007 0.155
C 0.819 -1.239 0.654
N 0.858 -0.253 -0.411
O -2.067 2.835 0.105
C 0.111 0.963 -0.148
H 0.087 1.590 -1.031
O 1.820 0.700 -2.206
C 1.802 -0.370 -1.376
O -1.313 -0.329 1.338
H 1.338 -0.853 1.537
H 0.575 1.523 0.670
C -0.625 -1.526 1.004
C -1.303 0.576 0.255
H -0.692 -2.174 1.873
SMILES: O=C[C@H]1CN(C(=O)O)CCO1

19
C6H9NO3
H 1.949 0.812 1.830
H -2.476 1.086 -1.077
H -1.347 -0.765 -1.315
H -0.385 0.172 2.200
O 0.406 -2.736 -2.049
H -1.006 -1.520 0.251
C 1.118 -2.113 -1.302
C -1.938 1.458 -0.192
C -0.165 0.870 1.389
H 0.966 -0.001 -1.503
O -2.165 2.539 0.311
H 1.540 1.505 0.243
H 2.104 -2.486 -0.978
C -0.750 -0.687 -0.408
N -1.012 0.572 0.251
H -0.388 1.883 1.716
C 0.733 -0.763 -0.744
C 1.286 0.728 0.973
O 1.529 -0.553 0.403
SMILES: O=C[C@H]1CN(C=O)CCO1

21
C6H11NO3
C 1.610 2.401 -0.074
H -2.520 -0.127 1.246
H -2.907 0.242 -0.911
H 1.445 0.838 1.359
H -0.168 -2.496 -0.087
C -2.071 -0.803 0.516
H -2.232 -1.832 0.830
O -2.735 -0.685 -0.738
O 1.890 0.117 -0.521
C -0.325 0.820 0.158
C 1.556 -1.231 -0.216
H 1.859 -1.455 0.812
H -0.842 1.500 0.836
O 0.976 3.388 0.203
H -0.209 -1.338 -1.430
H 2.128 -1.849 -0.903
H 2.563 2.453 -0.626
C 0.071 -1.472 -0.377
N -0.658 -0.555 0.492
H -0.602 1.076 -0.875
C 1.173 1.007 0.307
SMILES: O=C[C@H]1CN(CO)CCO1

17
C5H8FNO2
O -1.932 -2.500 -0.866
C -1.138 -2.188 -0.016
F -0.433 2.323 -1.448
N 0.243 1.164 -0.947
H 2.166 -0.018 0.441
H 1.606 0.522 2.039
H -1.149 -0.108 -1.838
C 1.296 0.307 1.021
O 0.349 -0.745 1.095
H -1.633 0.502 -0.233
C -0.147 -1.059 -0.188
C 0.686 1.544 0.385
H -1.071 -2.713 0.951
C -0.795 0.151 -0.844
H 1.434 2.329 0.290
H -0.153 1.906 0.988
H 0.670 -1.417 -0.830
SMILES: O=C[C@H]1CN(F)CCO1

27
C11H13NO2
C -1.142 -0.928 2.340
H 2.526 -0.492 0.981
H -4.493 -1.068 0.478
O -2.406 -0.830 1.704
C 1.996 1.584 -2.218
H -1.699 0.781 -0.367
C 0.897 1.023 -1.571
H -0.087 1.177 -1.986
C -3.672 -1.064 -0.259
C 3.276 1.426 -1.709
H -1.940 -2.196 0.232
C 2.366 0.112 0.099
H -1.296 -0.650 3.379
C -0.132 -0.012 1.684
C 1.068 0.277 -0.402
H 0.831 -0.132 2.175
N -0.011 -0.347 0.266
H -0.787 -1.963 2.289
H -0.453 1.032 1.808
H 4.443 0.540 -0.138
C 3.452 0.685 -0.543
C -1.306 -0.248 -0.382
C -2.286 -1.157 0.336
H 4.124 1.866 -2.213
H 1.838 2.156 -3.121
O -3.875 -1.000 -1.445
H -1.231 -0.571 -1.418
SMILES: O=C[C@H]1CN(c2ccccc2)CCO1